Vibrations (calculated, gas phase, harmonic)

CSc1ccc(Br)o1, C5H5BrOS:

Harmonic vibrations (cm^-1): 48, 137, 148, 207, 217, 258, 345, 420, 508, 601, 645, 747, 774, 832, 938, 946, 983, 998, 1033, 1147, 1175, 1232, 1352, 1362, 1475, 1493, 1524, 1600, 3050, 3141, 3157, 3270, 3282
Zero-point energy: 55.8 kcal/mol
Entropy at 298.15 K (vibrations below 60 cm^-1 counted as 60): 387.3 J/(mol K)
Rotational constants (GHz): 4.520, 0.480, 0.435

CSc1ccc(C)o1, C6H8OS:

Harmonic vibrations (cm^-1): 53, 140, 168, 170, 213, 268, 277, 407, 484, 617, 646, 669, 748, 774, 826, 944, 970, 982, 1002, 1006, 1042, 1068, 1187, 1232, 1252, 1358, 1371, 1422, 1474, 1484, 1494, 1502, 1554, 1658, 3046, 3049, 3110, 3139, 3144, 3155, 3258, 3275
Zero-point energy: 79.5 kcal/mol
Entropy at 298.15 K (vibrations below 60 cm^-1 counted as 60): 380.0 J/(mol K)
Rotational constants (GHz): 4.937, 1.031, 0.862

CSc1ccc(CF)o1, C6H7FOS:

Harmonic vibrations (cm^-1): 44, 64, 107, 153, 157, 217, 305, 378, 424, 482, 637, 669, 723, 759, 813, 872, 944, 976, 981, 996, 1003, 1034, 1041, 1153, 1224, 1257, 1291, 1354, 1394, 1409, 1474, 1492, 1502, 1540, 1643, 3056, 3078, 3137, 3153, 3159, 3259, 3274
Zero-point energy: 75.2 kcal/mol
Entropy at 298.15 K (vibrations below 60 cm^-1 counted as 60): 403.8 J/(mol K)
Rotational constants (GHz): 2.752, 0.801, 0.675

CSc1ccc(F)o1, C5H5FOS:

Harmonic vibrations (cm^-1): 55, 111, 156, 233, 274, 351, 458, 498, 624, 667, 687, 722, 782, 857, 943, 977, 995, 1009, 1022, 1131, 1220, 1300, 1353, 1402, 1474, 1492, 1564, 1672, 3054, 3151, 3156, 3270, 3291
Zero-point energy: 57.1 kcal/mol
Entropy at 298.15 K (vibrations below 60 cm^-1 counted as 60): 368.8 J/(mol K)
Rotational constants (GHz): 4.117, 1.046, 0.918

CSc1ccc(N(C)C)o1, C7H11NOS:

Harmonic vibrations (cm^-1): 50, 63, 106, 136, 155, 180, 213, 246, 292, 317, 364, 386, 470, 547, 624, 632, 703, 720, 757, 852, 928, 950, 974, 992, 1014, 1028, 1084, 1128, 1144, 1182, 1204, 1229, 1266, 1350, 1357, 1404, 1448, 1469, 1473, 1492, 1496, 1505, 1509, 1520, 1575, 1643, 2980, 2987, 3052, 3094, 3103, 3140, 3149, 3154, 3164, 3262, 3277
Zero-point energy: 108.0 kcal/mol
Entropy at 298.15 K (vibrations below 60 cm^-1 counted as 60): 435.8 J/(mol K)
Rotational constants (GHz): 2.629, 0.629, 0.554

CSc1ccc(N)o1, C5H7NOS:

Harmonic vibrations (cm^-1): 59, 108, 152, 193, 230, 267, 340, 434, 482, 624, 644, 692, 719, 731, 766, 853, 947, 974, 990, 1002, 1019, 1104, 1144, 1234, 1307, 1350, 1439, 1473, 1491, 1566, 1628, 1675, 3052, 3148, 3155, 3260, 3272, 3558, 3665
Zero-point energy: 72.5 kcal/mol
Entropy at 298.15 K (vibrations below 60 cm^-1 counted as 60): 380.6 J/(mol K)
Rotational constants (GHz): 4.060, 1.070, 0.935